Electron affinities of radicals (calculated, gas phase, 298.15 K, ±0.6 kcal/mol)

| radical | anion | electron affinity (kcal/mol) |
| --- | --- | --- |
| [CH2]C(=O)NC1CO1 | [CH2-]C(=O)NC1CO1 | 42.6 |
| O=C(Oc1cc(CCO)[nH]n1)[C]1CCCC(Oc2nc[nH]n2)OC1 | O=C(Oc1cc(CCO)[nH]n1)[C-]1CCCC(Oc2nc[nH]n2)OC1 | 45.5 |
| [CH2]C(=O)Oc1ccc(F)cc1 | [CH2-]C(=O)Oc1ccc(F)cc1 | 52.3 |
| [CH2]C(=O)c1ccc2cccc(OC(C)=O)c2c1 | [CH2-]C(=O)c1ccc2cccc(OC(C)=O)c2c1 | 52.7 |
| [CH2]C(=O)Oc1cccc2ccc(C(C)=O)cc12 | [CH2-]C(=O)Oc1cccc2ccc(C(C)=O)cc12 | 58.2 |
| CC(=O)[N]C1CO1 | CC(=O)[N-]C1CO1 | 67.3 |
| O=C(OC1=N[N]C(CCO)=C1)C1CCCC(Oc2nc[nH]n2)OC1 | O=C(Oc1cc(CCO)[n-]n1)C1CCCC(Oc2nc[nH]n2)OC1 | 75.3 |
| O=C(Oc1cc(CCO)[nH]n1)C1CCCC(OC2=N[N]C=N2)OC1 | O=C(Oc1cc(CCO)[nH]n1)C1CCCC(Oc2nc[n-]n2)OC1 | 75.7 |